**Computed vibrations (isolated molecules, harmonic)**

**C=C(Br)CO/C=C/c1ccccc1, C11H11BrO**

Vibrational wavenumbers, cm⁻¹: 24, 30, 58, 91, 130, 192, 230, 244, 314, 336, 372, 405, 411, 417, 507, 527, 627, 653, 694, 701, 705, 760, 834, 855, 877, 914, 924, 931, 958, 985, 996, 1002, 1017, 1050, 1056, 1100, 1140, 1172, 1194, 1202, 1257, 1300, 1316, 1341, 1359, 1368, 1405, 1423, 1481, 1494, 1533, 1624, 1651, 1690, 1697, 3038, 3102, 3164, 3172, 3178, 3182, 3189, 3196, 3206, 3209, 3266
Zero-point energy: 499 kJ/mol
Entropy at 298.15 K (vibrations below 60 cm^-1 counted as 60): 471.7 J/(mol K)
Rotational constants (GHz): 1.396, 0.212, 0.194

**C=C(Br)CO/C=C\c1ccccc1, C11H11BrO**

Vibrational wavenumbers, cm⁻¹: 12, 31, 42, 87, 116, 185, 209, 284, 305, 346, 389, 403, 411, 416, 531, 569, 626, 682, 703, 706, 746, 758, 794, 815, 858, 920, 930, 934, 937, 990, 992, 1005, 1017, 1052, 1070, 1107, 1124, 1173, 1173, 1206, 1225, 1265, 1320, 1338, 1365, 1398, 1426, 1446, 1482, 1496, 1533, 1622, 1650, 1689, 1707, 3028, 3106, 3156, 3161, 3172, 3183, 3186, 3193, 3206, 3235, 3263
Zero-point energy: 499 kJ/mol
Entropy at 298.15 K (vibrations below 60 cm^-1 counted as 60): 471.2 J/(mol K)
Rotational constants (GHz): 1.977, 0.187, 0.183

**C=C[C@H](CO)COC, C6H12O2**

Vibrational wavenumbers, cm⁻¹: 64, 88, 95, 139, 173, 233, 247, 328, 345, 394, 464, 536, 540, 676, 904, 921, 945, 963, 995, 1022, 1087, 1119, 1129, 1162, 1179, 1193, 1234, 1237, 1276, 1297, 1328, 1349, 1392, 1427, 1463, 1466, 1484, 1500, 1510, 1518, 1528, 1694, 2971, 2976, 3005, 3022, 3061, 3065, 3093, 3133, 3146, 3147, 3237, 3781
Zero-point energy: 462 kJ/mol
Entropy at 298.15 K (vibrations below 60 cm^-1 counted as 60): 403.9 J/(mol K)
Rotational constants (GHz): 2.724, 1.303, 0.947

**OCC[C@H]1CCCCN1CCO, C9H19NO2**

Vibrational wavenumbers, cm⁻¹: 35, 80, 88, 112, 160, 174, 220, 246, 256, 294, 337, 373, 389, 413, 444, 463, 503, 546, 620, 697, 761, 826, 843, 864, 900, 906, 934, 950, 963, 989, 1041, 1050, 1071, 1080, 1106, 1115, 1121, 1143, 1152, 1175, 1207, 1236, 1245, 1262, 1274, 1275, 1304, 1317, 1335, 1343, 1373, 1382, 1384, 1396, 1399, 1412, 1420, 1431, 1464, 1481, 1483, 1490, 1492, 1498, 1504, 1508, 1520, 1530, 2904, 2928, 2962, 3009, 3016, 3026, 3035, 3036, 3043, 3060, 3079, 3083, 3085, 3091, 3096, 3131, 3146, 3613, 3855
Zero-point energy: 745 kJ/mol
Entropy at 298.15 K (vibrations below 60 cm^-1 counted as 60): 459.4 J/(mol K)
Rotational constants (GHz): 1.036, 0.796, 0.526